# Computed bonds broken and formed (isolated molecules, 298.15 K, bond dissociation enthalpies in kJ/mol, ±1.8 kJ/mol)

C1CCOC1 + Br → BrC1CCOC1 + [H][H]: ΔH 50.2 kJ/mol
  broken: C-H in C1CCOC1 409.2, Br-H in Br 364.7
  formed: C-Br in BrC1CCOC1 288.3, H-H in [H][H] 435.4

CCC(F)F + N → CCN + FCF: ΔH 68.4 kJ/mol
  broken: C-C in CCC(F)F 401.0, N-H in N 448.6
  formed: C-N in CCN 356.1, C-H in FCF 425.1